**Calculated conformers of CC(C)[C@@]1(CCO)CCOC[C@@H]1C(F)F (gas phase, atoms numbered as in the SMILES, hydrogens last, ±0.004 eV)**

| conformer | shape | relative energy (eV) |
| --- | --- | --- |
| 1 | C1-C2-C4-C5 163°; C2-C4-C5-C6 65°; C4-C5-C6-O7 -167°; C5-C6-O7-H27 -174°; C11-C12-C13-F14 62°; C2 on C4 equatorial; C5 on C4 axial; C13 on C12 equatorial | 0.000 |
| 2 | C1-C2-C4-C5 163°; C2-C4-C5-C6 63°; C4-C5-C6-O7 86°; C5-C6-O7-H27 176°; C11-C12-C13-F14 -69°; C2 on C4 equatorial; C5 on C4 axial; C13 on C12 equatorial | 0.056 |
| 3 | C1-C2-C4-C5 172°; C2-C4-C5-C6 -173°; C4-C5-C6-O7 -67°; C5-C6-O7-H27 79°; C11-C12-C13-F14 168°; hydrogen bond O7-H···O10 1.88 Å | 0.095 |
| 4 | C1-C2-C4-C5 170°; C2-C4-C5-C6 165°; C4-C5-C6-O7 -179°; C5-C6-O7-H27 -175°; C11-C12-C13-F14 66°; C2 on C4 equatorial; C5 on C4 axial; C13 on C12 equatorial | 0.135 |
| 5 | C1-C2-C4-C5 57°; C2-C4-C5-C6 56°; C4-C5-C6-O7 175°; C5-C6-O7-H27 178°; C11-C12-C13-F14 60° | 0.140 |